Calculated enthalpies of isomers (isolated molecules, 298.15 K, ±0.3 kcal/mol)

C4H9NO2S:

isomer,relative enthalpy (kcal/mol)
CCN(SC)C(=O)O,0.0
CS[C@@H](O)C(=O)CN,15.8
COC(=N)C[S@@](C)=O,34.1
CSCNOC(C)=O,36.5
OCCC/C(S)=N/O,43.9
COC/C(=N/O)SC,59.6
CS[C@@H](C)C[N+](=O)[O-],68.7
CCCSC[N+](=O)[O-],71.7

C3H5BrFNO:

isomer,relative enthalpy (kcal/mol)
NC(=O)[C@@H](F)CBr,0.0
O=C(CBr)NCF,4.7
O=C(CF)NCBr,7.1
O/N=C(/CF)CBr,52.7

C14H13F3N2OS:

isomer,relative enthalpy (kcal/mol)
O=C(c1cccc2ncsc12)[C@@H](C(F)F)N1CCC[C@H]1F,0.0
O=C(c1cccc2ncsc12)[C@@H](C(F)F)N1CCC[C@@H]1F,4.0

C15H25N3O3:

isomer,relative enthalpy (kcal/mol)
O=C(O)[C@@H]1CCC[C@H](CC[C@H](CCO)c2c[nH]nn2)CC1,0.0
O=C(O)[C@@H]1CCC[C@@H](CC[C@H](CCO)c2c[nH]nn2)CC1,0.5
O=C(O)[C@@H]1CCC[C@H](CC[C@@H](CCO)c2c[nH]nn2)CC1,1.4
O=C(O)[C@@H]1CCC[C@@H](CC[C@@H](CCO)c2c[nH]nn2)CC1,3.0